**Conformers, calculated (isolated molecules, atoms numbered as in the SMILES, hydrogens last, machine-learned potential, ±0.004 eV)**

**CN(C)C(=O)CCC(=O)c1ccco1**

conformer	shape	ΔE (eV)
1	C1-N2-C4-O5 173°; N2-C4-C6-C7 172°; C4-C6-C7-C8 -68°; C6-C7-C8-O9 -17°; C7-C8-C10-C11 179°	0.000
2	C1-N2-C4-O5 2°; N2-C4-C6-C7 -175°; C4-C6-C7-C8 69°; C6-C7-C8-O9 24°; C7-C8-C10-C11 -179°	0.006
3	C1-N2-C4-O5 -5°; N2-C4-C6-C7 178°; C4-C6-C7-C8 -179°; C6-C7-C8-O9 -1°; C7-C8-C10-C11 -179°	0.029
4	C1-N2-C4-O5 -8°; N2-C4-C6-C7 -172°; C4-C6-C7-C8 68°; C6-C7-C8-O9 28°; C7-C8-C10-C11 8°	0.043

**COC(=O)C(=O)CCC(=O)C(F)F**

conformer	shape	ΔE (eV)
1	C1-O2-C3-O4 0°; O2-C3-C5-O6 -9°; C3-C5-C7-C8 -170°; C5-C7-C8-C9 67°; C7-C8-C9-O10 5°	0.000
2	C1-O2-C3-O4 0°; O2-C3-C5-O6 -8°; C3-C5-C7-C8 -173°; C5-C7-C8-C9 68°; C7-C8-C9-O10 8°	0.000
3	C1-O2-C3-O4 0°; O2-C3-C5-O6 7°; C3-C5-C7-C8 -179°; C5-C7-C8-C9 -64°; C7-C8-C9-O10 -30°	0.033
4	C1-O2-C3-O4 -1°; O2-C3-C5-O6 -1°; C3-C5-C7-C8 179°; C5-C7-C8-C9 -180°; C7-C8-C9-O10 0°	0.050

**COC(=O)C(=O)CCC(=O)CC(C)=O**

conformer	shape	ΔE (eV)
1	C1-O2-C3-O4 0°; O2-C3-C5-O6 -10°; C3-C5-C7-C8 179°; C5-C7-C8-C9 63°; C7-C8-C9-O10 25°	0.000
2	C1-O2-C3-O4 0°; O2-C3-C5-O6 -8°; C3-C5-C7-C8 -179°; C5-C7-C8-C9 64°; C7-C8-C9-O10 27°	0.049
3	C1-O2-C3-O4 0°; O2-C3-C5-O6 -4°; C3-C5-C7-C8 -180°; C5-C7-C8-C9 65°; C7-C8-C9-O10 31°	0.053
4	C1-O2-C3-O4 0°; O2-C3-C5-O6 176°; C3-C5-C7-C8 -179°; C5-C7-C8-C9 63°; C7-C8-C9-O10 25°	0.057
5	C1-O2-C3-O4 -2°; O2-C3-C5-O6 10°; C3-C5-C7-C8 179°; C5-C7-C8-C9 -60°; C7-C8-C9-O10 141°	0.072